## Conformers, computed (gas phase, atoms numbered as in the SMILES, hydrogens last, machine-learned potential, ±0.1 kcal/mol)

### CC(=O)O/C=C(/C)c1ccc(Cl)cc1

conformer: shape, energy above the lowest (kcal/mol)
- 1: C1-C2-O4-C5 178°; C2-O4-C5-C6 -176°; C5-C6-C8-C9 145°, 0.00
- 2: C1-C2-O4-C5 -10°; C2-O4-C5-C6 -73°; C5-C6-C8-C9 145°, 5.77

### CC(=O)O/C=C(\C)c1ccc(Cl)cc1

- 1: C1-C2-O4-C5 179°; C2-O4-C5-C6 179°; C5-C6-C8-C9 150°, 0.00
- 2: C1-C2-O4-C5 -7°; C2-O4-C5-C6 145°; C5-C6-C8-C9 -34°, 6.23
- 3: C1-C2-O4-C5 -5°; C2-O4-C5-C6 146°; C5-C6-C8-C9 32°, 6.43

### C/C(Br)=C/B(O)O

- 1: C2-C4-B5-O6 179°; C4-B5-O6-H12 180°; C4-B5-O7-H13 0°, 0.00
- 2: C2-C4-B5-O6 178°; C4-B5-O6-H12 0°; C4-B5-O7-H13 0°, 2.99
- 3: C2-C4-B5-O6 179°; C4-B5-O6-H12 0°; C4-B5-O7-H13 -180°, 4.30

### C/C(Br)=C\CO

- 1: C2-C4-C5-O6 121°; C4-C5-O6-H13 -55°, 0.00
- 2: C2-C4-C5-O6 101°; C4-C5-O6-H13 55°, 0.92
- 3: C2-C4-C5-O6 -126°; C4-C5-O6-H13 -169°, 1.12
- 4: C2-C4-C5-O6 35°; C4-C5-O6-H13 177°, 2.39

### C/C(Br)=C\N(C)C

- 1: C2-C4-N5-C6 76°, 0.00
- 2: C2-C4-N5-C6 143°, 1.01
- 3: C2-C4-N5-C6 39°, 2.24

### C/C(Br)=C/S(C)(=O)=O

- 1: C2-C4-S5-C6 71°, 0.00
- 2: C2-C4-S5-C6 -180°, 2.31